Computed tautomers (isolated molecules, 298.15 K, ±2 kJ/mol)

{"tautomer_a": "C=C(O)C=C(C)CCl", "tautomer_b": "CC(=O)C=C(C)CCl", "delta_h_a_to_b_kj_per_mol": -47, "delta_g_a_to_b_kj_per_mol": -50, "b_at_equilibrium": ">99"}
{"tautomer_a": "C=C(O)CC(=C)CCl", "tautomer_b": "CC(=O)C=C(C)CCl", "delta_h_a_to_b_kj_per_mol": -54, "delta_g_a_to_b_kj_per_mol": -58, "b_at_equilibrium": ">99"}
{"tautomer_a": "C=C(CCl)CC(C)=O", "tautomer_b": "CC(=O)C=C(C)CCl", "delta_h_a_to_b_kj_per_mol": -5, "delta_g_a_to_b_kj_per_mol": -6, "b_at_equilibrium": 93}
{"tautomer_a": "C=C(C=C(C)O)CCl", "tautomer_b": "CC(=O)C=C(C)CCl", "delta_h_a_to_b_kj_per_mol": -38, "delta_g_a_to_b_kj_per_mol": -41, "b_at_equilibrium": ">99"}
{"tautomer_a": "C=C(O)c1ccc(C(F)(F)F)cn1", "tautomer_b": "CC(=O)c1ccc(C(F)(F)F)cn1", "delta_h_a_to_b_kj_per_mol": -34, "delta_g_a_to_b_kj_per_mol": -37, "b_at_equilibrium": ">99"}
{"tautomer_a": "CC=C1Nc2ccc(N)cc2N1", "tautomer_b": "CCc1nc2ccc(N)cc2[nH]1", "delta_h_a_to_b_kj_per_mol": -88, "delta_g_a_to_b_kj_per_mol": -85, "b_at_equilibrium": ">99"}
{"tautomer_a": "CCc1nc2cc(N)ccc2[nH]1", "tautomer_b": "CCc1nc2ccc(N)cc2[nH]1", "delta_h_a_to_b_kj_per_mol": -1, "delta_g_a_to_b_kj_per_mol": -1, "b_at_equilibrium": 62}
{"tautomer_a": "C=C(O)CC(N)C(=O)NC=C(N)O", "tautomer_b": "CC(=O)CC(N)C(=O)NCC(N)=O", "delta_h_a_to_b_kj_per_mol": -137, "delta_g_a_to_b_kj_per_mol": -141, "b_at_equilibrium": ">99"}
{"tautomer_a": "CC(O)=CC(N)C(=O)NCC(N)=O", "tautomer_b": "CC(=O)CC(N)C(=O)NCC(N)=O", "delta_h_a_to_b_kj_per_mol": -36, "delta_g_a_to_b_kj_per_mol": -39, "b_at_equilibrium": ">99"}
{"tautomer_a": "CC(=O)CC(N)=C(O)NC=C(N)O", "tautomer_b": "CC(=O)CC(N)C(=O)NCC(N)=O", "delta_h_a_to_b_kj_per_mol": -211, "delta_g_a_to_b_kj_per_mol": -209, "b_at_equilibrium": ">99"}
{"tautomer_a": "CC(O)=CC(=N)C(O)NCC(N)=O", "tautomer_b": "CC(=O)CC(N)C(=O)NCC(N)=O", "delta_h_a_to_b_kj_per_mol": -109, "delta_g_a_to_b_kj_per_mol": -113, "b_at_equilibrium": ">99"}